Geometry, calculated (isolated molecules, Å, at the energy minimum)

17
C6H6ClN3O
O -0.6998 0.4193 -3.4446
C -0.6753 0.0009 -2.3072
H 0.5585 1.5033 -1.7783
H -0.7509 -1.9706 -1.4786
H 2.1320 2.0470 2.1983
N 0.0932 0.7016 -1.3809
C -1.4294 -1.2192 -1.8744
N 1.1774 1.4369 0.4768
C 0.1066 -0.6193 1.9002
N -0.1967 -0.5111 0.6078
C 0.3534 0.5127 -0.0412
H -0.3325 -1.4459 2.4431
C 0.9457 0.2798 2.5337
H -1.9556 -1.5965 -2.7444
Cl 1.3321 0.1271 4.2026
H -2.1265 -0.9778 -1.0763
C 1.4677 1.3117 1.7635

Structure: CC(=O)Nc1ncc(Cl)cn1

24
C7H13BO3
H 0.9669 1.9542 1.6311
C 0.7112 1.7785 -1.4624
H -0.1445 -0.4748 1.8447
O -0.7139 -3.4118 0.2482
C -1.2855 -0.6852 -1.3587
H 0.6579 -0.9150 -0.5854
H -0.8344 -3.0262 -0.6305
C 1.5009 2.6517 -0.4640
H 0.9844 3.5891 -0.2657
H 0.0852 2.2768 -2.1998
O -1.4254 -1.7658 -1.8917
H 2.5440 2.8604 -0.6869
H 1.9785 0.8478 0.6813
H 1.3681 1.0715 -1.9713
H -0.6371 -3.9105 2.5664
C -0.7503 -0.9264 1.0559
H -1.9624 0.1451 -1.6299
H -1.7702 -0.5711 1.2433
O -0.6377 -2.9511 2.5380
C -0.2571 -0.3858 -0.3006
B -0.7049 -2.4989 1.2520
H -0.8907 1.6427 0.0100
C 0.0243 1.1024 -0.2511
C 1.1925 1.6026 0.6272

Structure: O=C[C@H](CB(O)O)C1CCC1

31
C13H16FN
H 2.4673 -2.0268 1.0575
C 1.1342 -3.4193 0.2661
F 0.7716 0.4671 -2.8112
H 0.0541 3.9162 3.3624
C -0.3620 -0.0228 -2.1430
C 1.2170 1.4203 0.5219
N -0.5699 3.1322 3.2694
H -2.9210 0.8843 -2.3269
C -0.0970 2.1236 2.4243
H -0.5029 -1.1856 1.7973
H 0.3725 -2.0209 -2.0550
H 1.5456 -4.2368 0.8400
C 0.7560 0.1113 0.6413
C 1.6408 -2.1914 0.3740
H -0.6958 0.7725 -1.4751
H -3.3901 -0.0699 -3.8385
H 1.9057 1.6691 -0.2757
H -1.1291 -1.0112 -3.9464
C 0.8002 2.4158 1.3973
C -0.1383 -0.1734 1.6735
H 0.3071 -3.6480 -0.3911
H -0.8318 -1.6196 -0.8304
C 1.1702 -0.9588 -0.3490
C 0.0522 -1.2470 -1.3536
C -1.4116 -0.3219 -3.1588
C -2.6383 0.1914 -3.1085
H 1.1692 3.4270 1.2816
H -1.2597 0.5695 3.3437
H 2.0222 -0.5641 -0.9091
H -0.8751 2.8039 4.1704
C -0.5630 0.8133 2.5516

Structure: C=C[C@H](F)C[C@H](C=C)c1ccc(N)cc1

31
C13H16FN
C -0.3254 2.7250 -0.4429
F 3.3710 -0.9405 1.3839
H 1.9248 -3.2186 -1.9762
N -0.8709 3.5551 -2.6586
H -1.3700 0.1410 2.7528
H -1.5367 3.4017 -3.3976
H 1.8786 -1.3700 -2.0104
C 1.0422 -0.8680 1.6787
H -1.4424 1.0029 -3.1311
C -1.0890 1.1967 -2.1263
H -0.0783 3.7314 -0.1295
C 2.1673 -0.9807 0.6681
H -1.1858 -0.8586 -1.5450
H 2.1698 -0.1228 -0.0054
H 1.0872 -1.7259 2.3523
C -0.1816 1.6683 0.4453
C -0.3489 -0.8008 1.0357
C -2.3396 -1.6575 2.2944
H 0.1753 1.8764 1.4462
H 2.2230 -3.1640 0.4579
C -0.4841 0.3587 0.0703
C -1.4017 -0.7311 2.1066
C 2.1311 -2.2486 -0.1164
H -3.0752 -1.5659 3.0800
C 1.9706 -2.2834 -1.4372
H -0.5096 -1.7210 0.4687
C -0.9406 0.1473 -1.2282
H -1.0031 4.4584 -2.2351
H -2.3942 -2.5323 1.6592
C -0.7834 2.5025 -1.7430
H 1.2198 0.0241 2.2827

Structure: C=C[C@H](F)C[C@@H](C=C)c1ccc(N)cc1